Conformers (computed, isolated molecules, atoms numbered as in the SMILES, hydrogens last, from a machine-learned potential, ±0.4 kJ/mol)

C=CO[C@@H](/C=C/CC(C)=O)c1ccccc1

conformer  shape                                                                                     energy above the lowest (kJ/mol)
1          C1-C2-O3-C4 4°; C2-O3-C4-C5 166°; O3-C4-C5-C6 -127°; C5-C6-C7-C8 110°; C6-C7-C8-C9 -78°   0.00
2          C1-C2-O3-C4 -1°; C2-O3-C4-C5 77°; O3-C4-C5-C6 -133°; C5-C6-C7-C8 120°; C6-C7-C8-C9 -171°  2.04
3          C1-C2-O3-C4 2°; C2-O3-C4-C5 166°; O3-C4-C5-C6 4°; C5-C6-C7-C8 -123°; C6-C7-C8-C9 172°     2.90
4          C1-C2-O3-C4 4°; C2-O3-C4-C5 162°; O3-C4-C5-C6 127°; C5-C6-C7-C8 14°; C6-C7-C8-C9 80°      3.90
5          C1-C2-O3-C4 4°; C2-O3-C4-C5 164°; O3-C4-C5-C6 -5°; C5-C6-C7-C8 123°; C6-C7-C8-C9 -175°    3.93

C=CO[C@@H](/C=C\CC(C)=O)c1ccco1

conformer  shape                                                                                      energy above the lowest (kJ/mol)
1          C1-C2-O3-C4 3°; C2-O3-C4-C5 74°; O3-C4-C5-C6 -161°; C5-C6-C7-C8 85°; C6-C7-C8-C9 80°       0.00
2          C1-C2-O3-C4 -3°; C2-O3-C4-C5 73°; O3-C4-C5-C6 -153°; C5-C6-C7-C8 104°; C6-C7-C8-C9 165°    0.39
3          C1-C2-O3-C4 -166°; C2-O3-C4-C5 65°; O3-C4-C5-C6 42°; C5-C6-C7-C8 116°; C6-C7-C8-C9 -177°   0.73
4          C1-C2-O3-C4 177°; C2-O3-C4-C5 174°; O3-C4-C5-C6 -127°; C5-C6-C7-C8 -74°; C6-C7-C8-C9 -71°  1.37
5          C1-C2-O3-C4 -175°; C2-O3-C4-C5 68°; O3-C4-C5-C6 -142°; C5-C6-C7-C8 81°; C6-C7-C8-C9 162°   3.32

C=CO[C@@H](/C=C/CC)C(C)(C)C

conformer  shape                                                                                       energy above the lowest (kJ/mol)
1          C1-C2-O3-C4 -1°; C2-O3-C4-C5 77°; O3-C4-C5-C6 -134°; C5-C6-C7-C8 0°; O3-C4-C9-C10 58°       0.00
2          C1-C2-O3-C4 -1°; C2-O3-C4-C5 77°; O3-C4-C5-C6 -133°; C5-C6-C7-C8 117°; O3-C4-C9-C10 177°    0.00
3          C1-C2-O3-C4 -6°; C2-O3-C4-C5 80°; O3-C4-C5-C6 12°; C5-C6-C7-C8 118°; O3-C4-C9-C10 -60°      1.00
4          C1-C2-O3-C4 -177°; C2-O3-C4-C5 69°; O3-C4-C5-C6 -126°; C5-C6-C7-C8 -3°; O3-C4-C9-C10 58°    2.85
5          C1-C2-O3-C4 -171°; C2-O3-C4-C5 70°; O3-C4-C5-C6 -125°; C5-C6-C7-C8 115°; O3-C4-C9-C10 -62°  2.88

C=CO[C@@H](/C=C/CC)COC

conformer  shape                                                                                      energy above the lowest (kJ/mol)
1          C1-C2-O3-C4 -7°; C2-O3-C4-C5 82°; O3-C4-C5-C6 9°; C5-C6-C7-C8 -1°; O3-C4-C9-O10 73°        0.00
2          C1-C2-O3-C4 0°; C2-O3-C4-C5 77°; O3-C4-C5-C6 -130°; C5-C6-C7-C8 0°; O3-C4-C9-O10 -69°      2.15
3          C1-C2-O3-C4 -2°; C2-O3-C4-C5 78°; O3-C4-C5-C6 -132°; C5-C6-C7-C8 114°; O3-C4-C9-O10 -175°  3.65
4          C1-C2-O3-C4 -7°; C2-O3-C4-C5 82°; O3-C4-C5-C6 10°; C5-C6-C7-C8 -1°; O3-C4-C9-O10 67°       4.04
5          C1-C2-O3-C4 -8°; C2-O3-C4-C5 83°; O3-C4-C5-C6 2°; C5-C6-C7-C8 118°; O3-C4-C9-O10 177°      4.61

C=CO[C@@H](/C=C/CC)NC(C)=O

conformer  shape                                                                                      energy above the lowest (kJ/mol)
1          C1-C2-O3-C4 -1°; C2-O3-C4-C5 162°; O3-C4-C5-C6 137°; C5-C6-C7-C8 118°; O3-C4-N9-C10 121°   0.00
2          C1-C2-O3-C4 0°; C2-O3-C4-C5 163°; O3-C4-C5-C6 -1°; C5-C6-C7-C8 118°; O3-C4-N9-C10 122°     0.44
3          C1-C2-O3-C4 167°; C2-O3-C4-C5 169°; O3-C4-C5-C6 0°; C5-C6-C7-C8 -1°; O3-C4-N9-C10 99°      1.83
4          C1-C2-O3-C4 167°; C2-O3-C4-C5 169°; O3-C4-C5-C6 144°; C5-C6-C7-C8 120°; O3-C4-N9-C10 100°  2.44
5          C1-C2-O3-C4 -11°; C2-O3-C4-C5 84°; O3-C4-C5-C6 6°; C5-C6-C7-C8 0°; O3-C4-N9-C10 85°        5.32

C=CO[C@@H](/C=C\CC)P(C)C

conformer  shape                                                                                      energy above the lowest (kJ/mol)
1          C1-C2-O3-C4 0°; C2-O3-C4-C5 77°; O3-C4-C5-C6 -140°; C5-C6-C7-C8 127°; O3-C4-P9-C10 167°    0.00
2          C1-C2-O3-C4 -5°; C2-O3-C4-C5 75°; O3-C4-C5-C6 23°; C5-C6-C7-C8 136°; O3-C4-P9-C10 51°      2.66
3          C1-C2-O3-C4 -4°; C2-O3-C4-C5 74°; O3-C4-C5-C6 44°; C5-C6-C7-C8 -107°; O3-C4-P9-C10 172°    4.24
4          C1-C2-O3-C4 -179°; C2-O3-C4-C5 71°; O3-C4-C5-C6 -150°; C5-C6-C7-C8 123°; O3-C4-P9-C10 46°  5.72
5          C1-C2-O3-C4 -4°; C2-O3-C4-C5 74°; O3-C4-C5-C6 25°; C5-C6-C7-C8 137°; O3-C4-P9-C10 -72°     8.53